# Interaction energies, calculated (isolated molecules, molecules kept rigid in the shapes that they have in contact, zero with the same shapes far apart, machine-learned potential, ±0.1 kcal/mol)

## 2-hydroxypyridine, Oc1ccccn1 and sulfur dioxide, O=S=O, N···S

| distance (Å) | interaction energy (kcal/mol) |
| --- | --- |
| 2.12 | -5.3 |
| 2.32 | -8.0 |
| 2.52 | -8.6 |
| 2.72 | -8.2 |
| 2.92 | -7.3 |
| 3.22 | -5.7 |
| 3.52 | -4.2 |
| 4.02 | -2.4 |
| 4.52 | -1.3 |
| 5.52 | -0.4 |
| 6.52 | -0.2 |
| 8.52 | 0.0 |

## hydrogen fluoride, F and hydrogen fluoride, F, F···H

| distance (Å) | interaction energy (kcal/mol) |
| --- | --- |
| 1.42 | -0.1 |
| 1.62 | -3.8 |
| 1.82 | -4.6 |
| 2.02 | -4.2 |
| 2.22 | -3.6 |
| 2.52 | -2.6 |
| 2.82 | -1.9 |
| 3.32 | -1.2 |
| 3.82 | -0.8 |
| 4.82 | -0.4 |
| 5.82 | -0.2 |
| 7.82 | -0.1 |

## FCOCS and hydrogen sulfide, S, S···S

| distance (Å) | interaction energy (kcal/mol) |
| --- | --- |
| 3.63 | -2.5 |
| 3.83 | -3.7 |
| 4.03 | -4.0 |
| 4.23 | -3.8 |
| 4.43 | -3.4 |
| 4.73 | -2.7 |
| 5.03 | -2.1 |
| 5.53 | -1.3 |
| 6.03 | -0.8 |
| 7.03 | -0.3 |
| 8.03 | -0.1 |
| 10.03 | 0.0 |